**Calculated reaction enthalpies from bond strengths (isolated molecules, 298.15 K, bond dissociation enthalpies in kJ/mol, from a machine-learned potential, ±1.9 kJ/mol)**

CC(=O)NC(C)N=O + hydrogen, [H][H] → methane, C + CC(N=O)NC=O: ΔH -25.9 kJ/mol
  broken: C-C in CC(=O)NC(C)N=O 373.9, H-H in hydrogen, [H][H] 435.4
  formed: C-H in methane, C 438.0, C-H in CC(N=O)NC=O 397.2